# Bond lengths and angles, calculated (isolated molecules, atoms numbered as in the SMILES, hydrogens last)

## COC(=O)[C@@]1(C(=O)C[C@@H]2CCNCO2)CCCC[C@H]2C[C@@H]21

bond: length (Å)
- C1-O2: 1.433
- O2-C3: 1.340
- C3=O4: 1.208
- C3-C5: 1.518
- C5-C6: 1.535
- C6=O7: 1.209
- C6-C8: 1.517
- C8-C9: 1.509
- C9-C10: 1.521
- C10-C11: 1.522
- C11-N12: 1.459
- N12-C13: 1.448
- C13-O14: 1.405
- C5-C15: 1.558
- C15-C16: 1.543
- C16-C17: 1.543
- C17-C18: 1.537
- C18-C19: 1.500
- C19-C20: 1.505
- C20-C21: 1.510
- C21-C5: 1.517
- O14-C9: 1.426
- C21-C19: 1.491

angle: value (degrees)
- C1-O2-C3: 114.3
- O2-C3-O4: 122.8
- O2-C3-C5: 113.2
- O4-C3-C5: 123.8
- C3-C5-C6: 108.7
- C3-C5-C15: 107.1
- C3-C5-C21: 114.1
- C6-C5-C15: 111.3
- C6-C5-C21: 109.6
- C15-C5-C21: 106.1
- C5-C6-O7: 121.3
- C5-C6-C8: 117.1
- O7-C6-C8: 121.5
- C6-C8-C9: 112.8

## COC(=O)[C@@]1(C(=O)C[C@H]2CCNCO2)CCCC[C@@H]2C[C@H]21

bond: length (Å)
- C1-O2: 1.433
- O2-C3: 1.342
- C3=O4: 1.206
- C3-C5: 1.517
- C5-C6: 1.545
- C6=O7: 1.211
- C6-C8: 1.513
- C8-C9: 1.523
- C9-C10: 1.522
- C10-C11: 1.526
- C11-N12: 1.461
- N12-C13: 1.434
- C13-O14: 1.426
- C5-C15: 1.562
- C15-C16: 1.543
- C16-C17: 1.543
- C17-C18: 1.537
- C18-C19: 1.500
- C19-C20: 1.507
- C20-C21: 1.503
- C21-C5: 1.514
- O14-C9: 1.422
- C21-C19: 1.491

angle: value (degrees)
- C1-O2-C3: 114.5
- O2-C3-O4: 122.9
- O2-C3-C5: 111.5
- O4-C3-C5: 125.6
- C3-C5-C6: 110.9
- C3-C5-C15: 109.8
- C3-C5-C21: 113.0
- C6-C5-C15: 107.6
- C6-C5-C21: 109.8
- C15-C5-C21: 105.5
- C5-C6-O7: 119.1
- C5-C6-C8: 120.0
- O7-C6-C8: 120.8
- C6-C8-C9: 113.4